## Calculated conformers (gas phase, atoms numbered as in the SMILES, hydrogens last, machine-learned potential, ±0.4 kJ/mol)

### COc1cccc(CCCO)c1

conformer,shape,relative energy (kJ/mol)
1,C1-O2-C3-C4 179°; C6-C7-C8-C9 79°; C7-C8-C9-C10 59°; C8-C9-C10-O11 59°; C9-C10-O11-H25 177°,0.0
2,C1-O2-C3-C4 180°; C6-C7-C8-C9 -101°; C7-C8-C9-C10 61°; C8-C9-C10-O11 61°; C9-C10-O11-H25 -177°,0.7
3,C1-O2-C3-C4 0°; C6-C7-C8-C9 -101°; C7-C8-C9-C10 60°; C8-C9-C10-O11 61°; C9-C10-O11-H25 -177°,0.7
4,C1-O2-C3-C4 -1°; C6-C7-C8-C9 72°; C7-C8-C9-C10 61°; C8-C9-C10-O11 -79°; C9-C10-O11-H25 61°,1.8
5,C1-O2-C3-C4 0°; C6-C7-C8-C9 -81°; C7-C8-C9-C10 -64°; C8-C9-C10-O11 -59°; C9-C10-O11-H25 -65°,2.3

### CNc1cc([C@@H](C)N2CC[C@@H](C(C)(C)C)C[C@@H]2O)cnn1

conformer,shape,relative energy (kJ/mol)
1,C1-N2-C3-C4 169°; C4-C5-C6-C7 -76°; C5-C6-N8-C9 -174°; C10-C11-C12-C13 58°; C16-C17-O18-H48 152°; C6 on N8 equatorial; C12 on C11 equatorial; O18 on C17 axial,0.0
2,C1-N2-C3-C4 -170°; C4-C5-C6-C7 111°; C5-C6-N8-C9 -173°; C10-C11-C12-C13 -176°; C16-C17-O18-H48 -45°; C6 on N8 equatorial; C12 on C11 equatorial; O18 on C17 axial,0.3
3,C1-N2-C3-C4 -170°; C4-C5-C6-C7 108°; C5-C6-N8-C9 -179°; C10-C11-C12-C13 -176°; C16-C17-O18-H48 152°; C6 on N8 equatorial; C12 on C11 equatorial; O18 on C17 axial,0.5
4,C1-N2-C3-C4 -169°; C4-C5-C6-C7 -73°; C5-C6-N8-C9 -172°; C10-C11-C12-C13 60°; C16-C17-O18-H48 72°; C6 on N8 equatorial; C12 on C11 equatorial; O18 on C17 axial,1.7
5,C1-N2-C3-C4 -168°; C4-C5-C6-C7 -137°; C5-C6-N8-C9 -82°; C10-C11-C12-C13 -59°; C16-C17-O18-H48 53°; C6 on N8 equatorial; C12 on C11 equatorial; O18 on C17 axial,3.3